Relaxed molecules, computed positions (Å). Atoms in the order of the SMILES, hydrogens last

atom x y z
N1 4.06 4.53 2.30
C2 3.31 3.67 2.47
C3 2.35 2.58 2.64
C4 1.89 2.05 1.28
C5 0.90 0.92 1.43
O6 0.60 0.51 2.56
C7 0.34 0.36 0.23
C8 -0.56 -0.67 0.29
O9 -0.94 -1.19 1.45
C10 -1.18 -1.30 -0.89
C11 -1.18 -0.66 -2.14
C12 -1.77 -1.28 -3.23
C13 -2.37 -2.53 -3.10
C14 -2.37 -3.16 -1.86
C15 -1.79 -2.55 -0.76
H16 2.80 1.79 3.23
H17 1.49 2.95 3.21
H18 2.74 1.68 0.71
H19 1.44 2.84 0.69
H20 0.66 0.75 -0.72
H21 -0.45 -0.69 2.15
H22 -0.74 0.32 -2.25
H23 -1.77 -0.77 -4.19
H24 -2.83 -3.00 -3.95
H25 -2.84 -4.13 -1.75
H26 -1.79 -3.03 0.21

Bonds of each atom but hydrogen, with their lengths:
N1: C2 1.15
C2: N1 1.15, C3 1.46
C3: C2 1.46, C4 1.53, H16 1.08, H17 1.10
C4: C3 1.53, C5 1.51, H18 1.09, H19 1.08
C5: C4 1.51, O6 1.24, C7 1.44
O6: C5 1.24
C7: C5 1.44, C8 1.37, H20 1.08
C8: C7 1.37, O9 1.33, C10 1.47
O9: C8 1.33, H21 0.99
C10: C8 1.47, C11 1.40, C15 1.40
C11: C10 1.40, C12 1.39, H22 1.08
C12: C11 1.39, C13 1.39, H23 1.09
C13: C12 1.39, C14 1.39, H24 1.07
C14: C13 1.39, C15 1.39, H25 1.08
C15: C10 1.40, C14 1.39, H26 1.08

Double bonds: C5=O6, C7=C8
Triple bond: N1#C2
Aromatic bonds: C10:C11, C10:C15, C11:C12, C12:C13, C13:C14, C14:C15

C7=C8 Z: C5 and O9 on the same side

SMILES: N#CCCC(=O)/C=C(\O)c1ccccc1


atom x y z
O1 -2.32 -1.19 0.65
N2 -1.41 -0.94 1.43
O3 -1.01 -1.67 2.32
N4 -0.80 0.29 1.32
C5 -0.82 0.89 0.00
C6 -0.05 0.13 -1.08
C7 1.46 0.33 -1.05
S8 2.30 -0.19 0.48
H9 0.12 0.20 1.74
H10 -1.87 1.00 -0.29
H11 -0.41 1.89 0.13
H12 -0.30 -0.93 -1.02
H13 -0.41 0.48 -2.05
H14 1.71 1.38 -1.14
H15 1.92 -0.19 -1.89
H16 1.91 -1.47 0.44

Bonds of each atom but hydrogen, with their lengths:
O1: N2 1.22
N2: O1 1.22, O3 1.22, N4 1.38
O3: N2 1.22
N4: N2 1.38, C5 1.45, H9 1.02
C5: N4 1.45, C6 1.53, H10 1.09, H11 1.09
C6: C5 1.53, C7 1.52, H12 1.09, H13 1.09
C7: C6 1.52, S8 1.82, H14 1.08, H15 1.09
S8: C7 1.82, H16 1.34

Double bond: O1=N2

SMILES: O=[N+]([O-])NCCCS